Isomers of C13H9F3N2O2 (computed, isolated molecules, 298.15 K, from a machine-learned potential, ±0.3 kcal/mol):

isomer	relative enthalpy (kcal/mol)
CC(=O)c1cccc2cc(/C(=N\O)C(F)(F)F)cnc12	0.0
CC(=O)c1cccc2cc(/C(=N/O)C(F)(F)F)cnc12	2.3